Computed vibrations (gas phase, harmonic)

CC(C)CBCC#N, C6H12BN:

Frequencies (harmonic, cm-1): 33, 69, 81, 142, 176, 238, 272, 302, 338, 352, 403, 430, 518, 597, 628, 790, 844, 922, 933, 957, 978, 985, 1008, 1081, 1110, 1188, 1192, 1205, 1242, 1263, 1326, 1365, 1385, 1403, 1413, 1421, 1424, 1493, 1500, 1511, 1515, 2294, 2606, 2946, 3013, 3022, 3027, 3030, 3034, 3079, 3094, 3102, 3107, 3110
Zero-point energy: 446 kJ/mol
Entropy at 298.15 K (vibrations below 60 cm^-1 counted as 60): 413.4 J/(mol K)
Rotational constants (GHz): 3.725, 0.916, 0.813

CC(C)CBS, C4H11BS:

Frequencies (harmonic, cm-1): 40, 91, 167, 236, 265, 278, 355, 380, 431, 462, 691, 736, 827, 872, 908, 930, 946, 974, 997, 1087, 1109, 1177, 1200, 1236, 1299, 1367, 1378, 1406, 1421, 1442, 1492, 1500, 1511, 1513, 2621, 2690, 2987, 3021, 3022, 3026, 3043, 3092, 3099, 3106, 3109
Zero-point energy: 380 kJ/mol
Entropy at 298.15 K (vibrations below 60 cm^-1 counted as 60): 373.0 J/(mol K)
Rotational constants (GHz): 6.738, 1.138, 1.052

CC(C)CBc1ccc(F)cc1, C10H14BF:

Frequencies (harmonic, cm-1): 20, 42, 75, 100, 173, 215, 237, 254, 273, 314, 370, 381, 415, 419, 465, 511, 517, 605, 641, 726, 762, 837, 838, 844, 855, 906, 929, 951, 973, 979, 993, 1000, 1034, 1068, 1087, 1120, 1151, 1179, 1201, 1228, 1243, 1271, 1312, 1325, 1338, 1366, 1386, 1404, 1419, 1429, 1431, 1492, 1500, 1510, 1513, 1546, 1624, 1643, 2564, 2961, 3018, 3020, 3025, 3036, 3090, 3098, 3104, 3107, 3184, 3187, 3214, 3215
Zero-point energy: 570 kJ/mol
Entropy at 298.15 K (vibrations below 60 cm^-1 counted as 60): 457.3 J/(mol K)
Rotational constants (GHz): 2.895, 0.331, 0.316

CC(C)CBc1cccs1, C8H13BS:

Frequencies (harmonic, cm-1): 22, 49, 70, 129, 178, 236, 259, 273, 280, 377, 390, 454, 484, 572, 593, 650, 687, 744, 770, 837, 858, 882, 898, 929, 936, 945, 974, 997, 1062, 1081, 1087, 1095, 1140, 1199, 1206, 1232, 1256, 1315, 1365, 1371, 1396, 1405, 1420, 1438, 1445, 1491, 1499, 1510, 1513, 1542, 2578, 2971, 3016, 3019, 3024, 3034, 3089, 3097, 3103, 3106, 3208, 3225, 3246
Zero-point energy: 504 kJ/mol
Entropy at 298.15 K (vibrations below 60 cm^-1 counted as 60): 435.3 J/(mol K)
Rotational constants (GHz): 2.961, 0.502, 0.472

CCB[C@@H]1CO1, C4H9BO:

Frequencies (harmonic, cm-1): 55, 128, 155, 218, 260, 305, 513, 574, 761, 831, 860, 898, 916, 959, 997, 1048, 1082, 1102, 1160, 1173, 1209, 1254, 1262, 1360, 1397, 1419, 1428, 1509, 1516, 1524, 2594, 2967, 3038, 3063, 3102, 3107, 3116, 3139, 3198
Zero-point energy: 330 kJ/mol
Entropy at 298.15 K (vibrations below 60 cm^-1 counted as 60): 350.7 J/(mol K)
Rotational constants (GHz): 8.930, 1.822, 1.760